Acidities (calculated, isolated molecules, 298.15 K, ±0.02 eV):

**C=CC(P(C)C)S(C)=O**

| ion formed | atom | deprotonation enthalpy (eV) |
| --- | --- | --- |
| C=C[C-](P(C)C)S(C)=O | C | 15.330 |
| C=CC(P(C)C)S([CH2-])=O | C | 16.096 |

**C#Cc1ccnc(SC)n1**

| ion formed | atom | deprotonation enthalpy (eV) |
| --- | --- | --- |
| [C-]#Cc1ccnc(SC)n1 | C | 15.573 |

**CC(C)(C)c1cccc(CCS(C)(=O)=O)c1**

| ion formed | atom | deprotonation enthalpy (eV) |
| --- | --- | --- |
| CC(C)(C)c1cccc(C[CH-]S(C)(=O)=O)c1 | C | 15.850 |
| [CH2-]S(=O)(=O)CCc1cccc(C(C)(C)C)c1 | C | 15.877 |